Tautomeric equilibria (calculated, gas phase, 298.15 K, machine-learned potential, ±2 kJ/mol):

tautomer A,tautomer B,ΔH (A to B) (kJ/mol),ΔG (A to B) (kJ/mol)
O=C(O)CC#CCC(=O)O,OC(O)=CC#CC=C(O)O,135.3,135.8
O=C(O)CC#CCC(=O)O,O=C(O)CC#CC=C(O)O,58.4,59.6
CN(C)COC(=O)C(O)C(N)=O,CN(C)COC(=O)C(O)C(=N)O,55.2,55.5
CN(C)COC(=O)C(O)C(N)=O,CN(C)COC(O)C(=O)C(N)=O,73.7,72.9
CN(C)COC(=O)C(O)C(N)=O,CN(C)COC(O)=C(O)C(N)=O,56.2,54.6
CN(C)COC(=O)C(O)C(N)=O,CN(C)COC(=O)C(=O)C(N)O,92.9,89.9
C=CCCC(=O)C=CS,C=CCCC(=O)CC=S,26.2,23.1
C=CCCC(=O)C=CS,C=CCC=C(O)CC=S,64.7,63.7
C=CCCC(=O)C=CS,C=CCCC(O)=CC=S,1.2,3.4
C=CCCC(=O)C=CS,C=CCC=C(O)C=CS,50.7,47.5
OCc1ccc2nc(S)[nH]c2c1,OCc1ccc2[nH]c(S)nc2c1,-0.1,-0.1
OCc1ccc2nc(S)[nH]c2c1,OCc1ccc2[nH]c(=S)[nH]c2c1,-35.3,-32.4